# Computed bonds broken and formed (gas phase, 298.15 K, bond dissociation enthalpies in kcal/mol, ±0.5 kcal/mol)

C=C(C)C=NN + CCl (chloromethane) → C=C(C)C=NC + NCl
Broken: N-N in C=C(C)C=NN 63.7, C-Cl in CCl (chloromethane) 83.6
Formed: N-C in C=C(C)C=NC 75.8, N-Cl in NCl 61.3
ΔH = 147.3 - 137.1 = 10.2 kcal/mol